Relaxed molecules, calculated positions (Å). Atoms in the order of the SMILES, hydrogens last

C=CCCOCC(C)C:

Angles: C1–C2–C3 124°, C2–C3–C4 112°, C3–C4–O5 109°, C4–O5–C6 112°, O5–C6–C7 110°, C6–C7–C8 111°, C6–C7–C9 109°, C8–C7–C9 111°

Positions:
C1 -1.591 3.340 -1.940
C2 -0.871 2.630 -1.072
C3 -1.302 2.333 0.330
C4 -1.380 0.844 0.608
O5 -0.083 0.299 0.501
C6 -0.080 -1.097 0.713
C7 1.340 -1.620 0.637
C8 1.952 -1.350 -0.729
C9 1.349 -3.109 0.959
H10 -1.241 3.523 -2.945
H11 -2.550 3.759 -1.662
H12 0.085 2.221 -1.376
H13 -2.280 2.779 0.520
H14 -0.594 2.768 1.039
H15 -2.051 0.357 -0.111
H16 -1.776 0.664 1.615
H17 -0.702 -1.591 -0.047
H18 -0.515 -1.323 1.696
H19 1.922 -1.090 1.395
H20 2.981 -1.706 -0.770
H21 1.387 -1.870 -1.506
H22 1.943 -0.287 -0.960
H23 0.765 -3.664 0.222
H24 2.365 -3.502 0.939
H25 0.928 -3.310 1.944

NC(=O)c1ccc(-c2ccco2)cc1:

Angles: N1–C2–O3 122°, N1–C2–C4 116°, O3–C2–C4 122°, C2–C4–C5 123°, C2–C4–C14 118°, C5–C4–C14 119°, C4–C5–C6 121°, C5–C6–C7 120°, C6–C7–C8 121°, C6–C7–C13 119°, C8–C7–C13 120°, C7–C8–C9 133°, C7–C8–O12 117°, C9–C8–O12 110°, C8–C9–C10 107°, C9–C10–C11 106°, C10–C11–O12 111°, C8–O12–C11 107°, C7–C13–C14 121°, C4–C14–C13 120°

Positions:
N1 -1.502 -2.890 2.998
C2 -1.526 -1.523 2.956
O3 -2.024 -0.860 3.845
C4 -0.928 -0.894 1.739
C5 -0.730 -1.584 0.545
C6 -0.173 -0.945 -0.555
C7 0.203 0.397 -0.475
C8 0.797 1.074 -1.616
C9 1.227 2.352 -1.823
C10 1.723 2.402 -3.162
C11 1.559 1.155 -3.668
O12 0.995 0.334 -2.744
C13 -0.007 1.089 0.724
C14 -0.572 0.453 1.815
H15 -1.781 -3.299 3.872
H16 -0.832 -3.394 2.449
H17 -1.041 -2.616 0.450
H18 -0.032 -1.483 -1.481
H19 1.195 3.159 -1.113
H20 2.144 3.247 -3.675
H21 1.778 0.709 -4.620
H22 0.274 2.130 0.798
H23 -0.746 0.982 2.740

Cc1ccc(/C=C/C=C/C=C\CC(=O)O)cc1:

Angles: C1–C2–C3 121°, C1–C2–C17 121°, C3–C2–C17 118°, C2–C3–C4 121°, C3–C4–C5 121°, C4–C5–C6 119°, C4–C5–C16 118°, C6–C5–C16 123°, C5–C6–C7 127°, C6–C7–C8 123°, C7–C8–C9 124°, C8–C9–C10 123°, C9–C10–C11 126°, C10–C11–C12 125°, C11–C12–C13 113°, C12–C13–O14 126°, C12–C13–O15 111°, O14–C13–O15 123°, C5–C16–C17 121°, C2–C17–C16 121°

C6=C7 E: C5 and C8 on opposite sides
C8=C9 E: C7 and C10 on opposite sides
C10=C11 Z: C9 and C12 on the same side

Positions:
C1 4.675 -4.238 -2.050
C2 3.414 -3.453 -1.823
C3 2.208 -3.840 -2.398
C4 1.041 -3.122 -2.162
C5 1.039 -1.990 -1.343
C6 -0.215 -1.272 -1.132
C7 -0.405 -0.192 -0.349
C8 -1.685 0.456 -0.207
C9 -1.902 1.540 0.568
C10 -3.195 2.175 0.693
C11 -3.473 3.256 1.440
C12 -2.476 3.996 2.276
C13 -3.121 4.775 3.392
O14 -4.297 4.964 3.544
O15 -2.190 5.279 4.229
C16 2.256 -1.600 -0.768
C17 3.415 -2.318 -1.007
H18 4.595 -4.862 -2.937
H19 4.884 -4.890 -1.201
H20 5.532 -3.577 -2.174
H21 2.180 -4.711 -3.040
H22 0.114 -3.442 -2.622
H23 -1.073 -1.664 -1.669
H24 0.421 0.232 0.210
H25 -2.517 0.035 -0.765
H26 -1.063 1.958 1.115
H27 -4.003 1.729 0.125
H28 -4.480 3.647 1.452
H29 -1.919 4.724 1.680
H30 -1.728 3.338 2.718
H31 -2.673 5.782 4.897
H32 2.299 -0.725 -0.136
H33 4.344 -1.993 -0.554

C=C[C@@H](OC(=O)CS)[S@](C)=O:

Angles: C1–C2–C3 124°, C2–C3–O4 112°, C2–C3–S9 112°, O4–C3–S9 107°, C3–O4–C5 116°, O4–C5–O6 124°, O4–C5–C7 111°, O6–C5–C7 125°, C5–C7–S8 113°, C3–S9–C10 97°, C3–S9–O11 105°, C10–S9–O11 106°

C3 [C@@H]: H15, O4, S9 clockwise seen from C2

Positions:
C1 2.118 -1.127 -1.398
C2 1.590 0.080 -1.586
C3 0.266 0.508 -1.067
O4 -0.371 -0.507 -0.328
C5 -1.730 -0.557 -0.442
O6 -2.343 -0.044 -1.333
C7 -2.343 -1.365 0.666
S8 -1.921 -0.744 2.320
S9 0.403 1.978 0.055
C10 1.412 1.203 1.318
O11 -0.952 2.126 0.646
H12 3.083 -1.376 -1.812
H13 1.592 -1.886 -0.838
H14 2.123 0.834 -2.154
H15 -0.393 0.861 -1.862
H16 -1.965 -2.386 0.621
H17 -3.417 -1.370 0.510
H18 -1.947 0.556 1.989
H19 1.492 1.934 2.118
H20 0.905 0.306 1.667
H21 2.396 0.976 0.913

C=CCC(=O)/C=C(\O)C1CC1:

Angles: C1–C2–C3 124°, C2–C3–C4 110°, C3–C4–O5 119°, C3–C4–C6 118°, O5–C4–C6 122°, C4–C6–C7 120°, C6–C7–O8 122°, C6–C7–C9 123°, O8–C7–C9 115°, C7–C9–C10 119°, C7–C9–C11 119°, C10–C9–C11 59°, C9–C10–C11 60°, C9–C11–C10 61°

C6=C7 Z: C4 and O8 on the same side

Positions:
C1 -3.419 -1.852 0.859
C2 -2.185 -2.140 1.266
C3 -1.063 -2.526 0.347
C4 0.064 -1.524 0.470
O5 0.981 -1.738 1.280
C6 0.010 -0.332 -0.329
C7 0.986 0.618 -0.220
O8 2.008 0.477 0.611
C9 0.988 1.860 -0.999
C10 1.543 3.113 -0.360
C11 2.313 2.438 -1.441
H12 -4.191 -1.572 1.562
H13 -3.690 -1.896 -0.188
H14 -1.938 -2.088 2.320
H15 -1.424 -2.565 -0.681
H16 -0.661 -3.500 0.628
H17 -0.809 -0.176 -1.014
H18 1.864 -0.399 1.066
H19 0.149 1.971 -1.667
H20 1.910 3.010 0.649
H21 1.034 4.037 -0.588
H22 3.195 1.887 -1.154
H23 2.338 2.894 -2.419

C=C[C@@H](O)[C@H](O)CN:

Angles: C1–C2–C3 123°, C2–C3–O4 108°, C2–C3–C5 112°, O4–C3–C5 109°, C3–C5–O6 110°, C3–C5–C7 112°, O6–C5–C7 110°, C5–C7–N8 110°

C3 [C@@H]: H12, O4, C5 clockwise seen from C2
C5 [C@H]: H14, O6, C7 anticlockwise seen from C3

Positions:
C1 -2.748 0.498 1.322
C2 -1.424 0.632 1.316
C3 -0.584 0.457 0.092
O4 0.161 1.657 -0.096
C5 0.390 -0.722 0.237
O6 1.400 -0.397 1.179
C7 1.023 -1.116 -1.090
N8 1.825 -0.003 -1.617
H9 -3.321 0.611 2.231
H10 -3.293 0.275 0.414
H11 -0.889 0.867 2.227
H12 -1.236 0.268 -0.767
H13 0.757 1.474 -0.841
H14 -0.159 -1.581 0.627
H15 1.472 0.565 1.158
H16 1.611 -2.025 -0.939
H17 0.233 -1.342 -1.808
H18 2.676 0.072 -1.073
H19 2.105 -0.188 -2.570